Calculated positions (Å), a relaxed molecule. Atoms in the order of the SMILES, hydrogens last

atom,x (Å),y (Å),z (Å)
C1,-4.734,2.683,2.534
C2,-3.487,2.016,2.177
C3,-2.458,1.450,1.888
C4,-1.259,0.810,1.494
C5,-0.411,-0.055,2.082
C6,0.561,-0.033,0.936
O7,0.758,-1.310,0.364
C8,1.525,-1.374,-0.759
C9,2.051,-0.262,-1.412
C10,2.816,-0.444,-2.565
C11,3.058,-1.713,-3.066
C12,2.527,-2.820,-2.403
C13,1.767,-2.656,-1.258
C14,-0.450,0.912,0.211
H15,-5.174,2.227,3.419
H16,-4.558,3.736,2.745
H17,-5.451,2.614,1.719
H18,-0.399,-0.558,3.037
H19,1.527,0.431,1.153
H20,1.867,0.736,-1.046
H21,3.218,0.423,-3.069
H22,3.650,-1.845,-3.960
H23,2.707,-3.816,-2.783
H24,1.348,-3.502,-0.733
H25,-0.086,1.905,-0.049
H26,-0.913,0.444,-0.656

Bonds of each atom but hydrogen, with their lengths:
C1: C2 1.459, H15 1.088, H16 1.088, H17 1.088
C2: C1 1.459, C3 1.209
C3: C2 1.209, C4 1.415
C4: C3 1.415, C5 1.347, C14 1.520
C5: C4 1.347, C6 1.503, H18 1.079
C6: C5 1.503, O7 1.413, C14 1.562, H19 1.093
O7: C6 1.413, C8 1.361
C8: O7 1.361, C9 1.393, C13 1.397
C9: C8 1.393, C10 1.396, H20 1.079
C10: C9 1.396, C11 1.386, H21 1.080
C11: C10 1.386, C12 1.395, H22 1.080
C12: C11 1.395, C13 1.384, H23 1.081
C13: C8 1.397, C12 1.384, H24 1.080
C14: C4 1.520, C6 1.562, H25 1.089, H26 1.089

Double bond: C4=C5
Triple bond: C2#C3
Aromatic bonds: C8:C9, C8:C13, C9:C10, C10:C11, C11:C12, C12:C13

C6 [C@@H]: H19, O7, C14 clockwise seen from C5

SMILES: CC#CC1=C[C@@H](Oc2ccccc2)C1